## Calculated molecules in contact (gas phase, best geometry found, against the relaxed molecules far apart, machine-learned potential, ±0.1 kcal/mol)

| pair | energy gained on contact (kcal/mol) | closest contact |
| --- | --- | --- |
| CC(N)(N)O with dimethylamine, CNC | 8.0 | H···N 1.89 Å |